# Electron affinities of radicals, calculated (isolated molecules, 298.15 K, ±0.02 eV)

radical	anion	electron affinity (eV)
CSCOC(=O)[CH]CN	CSCOC(=O)[CH-]CN	2.132
CSCOC(=O)CC[NH]	CSCOC(=O)CC[NH-]	1.361
CSCOC(=O)[CH]CO	CSCOC(=O)[CH-]CO	2.168
CSCOC(=O)CC[O]	CSCOC(=O)CC[O-]	2.473
CSCOC(=O)[CH]N	CSCOC(=O)[CH-]N	1.335
CSCOC(=O)C[NH]	CSCOC(=O)C[NH-]	1.337
CSCOC(=O)[CH]O	CSCOC(=O)[CH-]O	1.527
CSCOC(=O)C[O]	CSCOC(=O)C[O-]	2.557
CS[CH]C(=O)OCSC	CS[CH-]C(=O)OCSC	2.063
N#C[CH]C(=O)OCC=O	N#C[CH-]C(=O)OCC=O	3.172
N#CCC(=O)O[CH]C=O	N#CCC(=O)O[CH-]C=O	2.381
N#C[CH]C(=O)OCCN	N#C[CH-]C(=O)OCCN	2.869
N#CCC(=O)OCC[NH]	N#CCC(=O)OCC[NH-]	1.339
N#C[CH]C(=O)OCF	N#C[CH-]C(=O)OCF	3.155